Computed conformers (gas phase, atoms numbered as in the SMILES, hydrogens last, ±0.004 eV)

**O=C(Nc1cccnc1)[C@@H]1CCC[C@@H]2CCN[C@@H]2C1**

{"conformer": "1", "shape": "O1-C2-N3-C4 -5°; C2-N3-C4-C5 8°; O1-C2-C10-C11 89°", "energy_above_the_lowest_ev": 0.000}
{"conformer": "2", "shape": "O1-C2-N3-C4 1°; C2-N3-C4-C5 -1°; O1-C2-C10-C11 -90°", "energy_above_the_lowest_ev": 0.001}
{"conformer": "3", "shape": "O1-C2-N3-C4 0°; C2-N3-C4-C5 -7°; O1-C2-C10-C11 -104°", "energy_above_the_lowest_ev": 0.007}
{"conformer": "4", "shape": "O1-C2-N3-C4 -1°; C2-N3-C4-C5 -177°; O1-C2-C10-C11 57°", "energy_above_the_lowest_ev": 0.064}

**O=C(Nc1cccnc1)[C@@H]1CCC[C@@H]2CCN[C@H]2C1**

{"conformer": "1", "shape": "O1-C2-N3-C4 -4°; C2-N3-C4-C5 1°; O1-C2-C10-C11 92°", "energy_above_the_lowest_ev": 0.000}
{"conformer": "2", "shape": "O1-C2-N3-C4 4°; C2-N3-C4-C5 -6°; O1-C2-C10-C11 25°", "energy_above_the_lowest_ev": 0.003}
{"conformer": "3", "shape": "O1-C2-N3-C4 3°; C2-N3-C4-C5 -4°; O1-C2-C10-C11 48°", "energy_above_the_lowest_ev": 0.006}
{"conformer": "4", "shape": "O1-C2-N3-C4 -2°; C2-N3-C4-C5 2°; O1-C2-C10-C11 119°", "energy_above_the_lowest_ev": 0.006}
{"conformer": "5", "shape": "O1-C2-N3-C4 -1°; C2-N3-C4-C5 2°; O1-C2-C10-C11 -144°", "energy_above_the_lowest_ev": 0.043}